**Conformers (calculated, gas phase, atoms numbered as in the SMILES, hydrogens last, ±0.004 eV)**

COc1ccc(/C(O)=C/C(=O)CC(=O)O)cc1:

conformer: shape, relative energy (eV)
1: C1-O2-C3-C4 179°; C5-C6-C7-O8 -171°; C6-C7-O8-H23 -179°; C7-C9-C10-O11 1°; C9-C10-C12-C13 -175°; hydrogen bond O8-H···O11 1.65 Å; hydrogen bond O15-H···O11 1.70 Å, 0.000
2: C1-O2-C3-C4 -1°; C5-C6-C7-O8 -166°; C6-C7-O8-H23 -180°; C7-C9-C10-O11 -1°; C9-C10-C12-C13 175°; hydrogen bond O8-H···O11 1.65 Å; hydrogen bond O15-H···O11 1.70 Å, 0.008
3: C1-O2-C3-C4 179°; C5-C6-C7-O8 -6°; C6-C7-O8-H23 -180°; C7-C9-C10-O11 0°; C9-C10-C12-C13 -47°; hydrogen bond O8-H···O11 1.62 Å, 0.024
4: C1-O2-C3-C4 179°; C5-C6-C7-O8 -165°; C6-C7-O8-H23 -180°; C7-C9-C10-O11 -1°; C9-C10-C12-C13 -64°; hydrogen bond O8-H···O11 1.63 Å, 0.056
5: C1-O2-C3-C4 179°; C5-C6-C7-O8 -164°; C6-C7-O8-H23 180°; C7-C9-C10-O11 -1°; C9-C10-C12-C13 -53°; hydrogen bond O8-H···O11 1.63 Å, 0.056

COc1ccc(/C(O)=C\C(=O)CC(=O)O)cc1:

1: C1-O2-C3-C4 -6°; C5-C6-C7-O8 -134°; C6-C7-O8-H23 12°; C7-C9-C10-O11 -153°; C9-C10-C12-C13 -134°; hydrogen bond O15-H···O11 1.78 Å, 0.000
2: C1-O2-C3-C4 -179°; C5-C6-C7-O8 -45°; C6-C7-O8-H23 -9°; C7-C9-C10-O11 6°; C9-C10-C12-C13 167°; hydrogen bond O15-H···O11 1.68 Å, 0.049
3: C1-O2-C3-C4 178°; C5-C6-C7-O8 57°; C6-C7-O8-H23 9°; C7-C9-C10-O11 -169°; C9-C10-C12-C13 148°; hydrogen bond O15-H···O11 1.70 Å, 0.076
4: C1-O2-C3-C4 179°; C5-C6-C7-O8 45°; C6-C7-O8-H23 11°; C7-C9-C10-O11 23°; C9-C10-C12-C13 79°, 0.131
5: C1-O2-C3-C4 -1°; C5-C6-C7-O8 -131°; C6-C7-O8-H23 13°; C7-C9-C10-O11 -159°; C9-C10-C12-C13 -130°, 0.145

COc1ccc(CC(=O)/C=C(/O)C(C)=O)cc1:

1: C1-O2-C3-C4 179°; C5-C6-C7-C8 -81°; C6-C7-C8-O9 94°; C7-C8-C10-C11 132°; C10-C11-O12-H26 178°; hydrogen bond O12-H···O15 1.89 Å, 0.000
2: C1-O2-C3-C4 1°; C5-C6-C7-C8 -87°; C6-C7-C8-O9 -95°; C7-C8-C10-C11 -128°; C10-C11-O12-H26 -178°; hydrogen bond O12-H···O15 1.89 Å, 0.001
3: C1-O2-C3-C4 1°; C5-C6-C7-C8 87°; C6-C7-C8-O9 -97°; C7-C8-C10-C11 -132°; C10-C11-O12-H26 -178°; hydrogen bond O12-H···O15 1.89 Å, 0.003
4: C1-O2-C3-C4 -1°; C5-C6-C7-C8 80°; C6-C7-C8-O9 -96°; C7-C8-C10-C11 -134°; C10-C11-O12-H26 -178°; hydrogen bond O12-H···O15 1.89 Å, 0.003
5: C1-O2-C3-C4 179°; C5-C6-C7-C8 -101°; C6-C7-C8-O9 -102°; C7-C8-C10-C11 -140°; C10-C11-O12-H26 -179°; hydrogen bond O12-H···O15 1.88 Å, 0.006

COc1ccc(CC(=O)/C=C(\O)C(C)=O)cc1:

1: C1-O2-C3-C4 -180°; C5-C6-C7-C8 69°; C6-C7-C8-O9 -112°; C7-C8-C10-C11 -179°; C10-C11-O12-H26 0°; hydrogen bond O12-H···O9 1.68 Å, 0.000
2: C1-O2-C3-C4 -180°; C5-C6-C7-C8 -107°; C6-C7-C8-O9 -104°; C7-C8-C10-C11 -179°; C10-C11-O12-H26 0°; hydrogen bond O12-H···O9 1.67 Å, 0.006
3: C1-O2-C3-C4 180°; C5-C6-C7-C8 -111°; C6-C7-C8-O9 -127°; C7-C8-C10-C11 179°; C10-C11-O12-H26 0°; hydrogen bond O12-H···O9 1.67 Å, 0.011
4: C1-O2-C3-C4 179°; C5-C6-C7-C8 -71°; C6-C7-C8-O9 10°; C7-C8-C10-C11 -180°; C10-C11-O12-H26 0°; hydrogen bond O12-H···O9 1.67 Å, 0.052
5: C1-O2-C3-C4 1°; C5-C6-C7-C8 91°; C6-C7-C8-O9 -8°; C7-C8-C10-C11 180°; C10-C11-O12-H26 0°; hydrogen bond O12-H···O9 1.67 Å, 0.055

COc1ccc(CC(=O)/C=C(/O)C(F)(F)F)cc1:

1: C1-O2-C3-C4 1°; C5-C6-C7-C8 -66°; C6-C7-C8-O9 116°; C7-C8-C10-C11 -171°; C10-C11-O12-H27 -177°, 0.000
2: C1-O2-C3-C4 0°; C5-C6-C7-C8 -118°; C6-C7-C8-O9 -114°; C7-C8-C10-C11 -173°; C10-C11-O12-H27 -176°, 0.000
3: C1-O2-C3-C4 179°; C5-C6-C7-C8 -115°; C6-C7-C8-O9 -115°; C7-C8-C10-C11 -173°; C10-C11-O12-H27 -177°, 0.000

COc1ccc(CC(=O)/C=C(/O)C(F)F)cc1:

1: C1-O2-C3-C4 179°; C5-C6-C7-C8 -118°; C6-C7-C8-O9 -112°; C7-C8-C10-C11 174°; C10-C11-O12-H26 172°, 0.000
2: C1-O2-C3-C4 0°; C5-C6-C7-C8 -119°; C6-C7-C8-O9 -114°; C7-C8-C10-C11 173°; C10-C11-O12-H26 171°, 0.001
3: C1-O2-C3-C4 -180°; C5-C6-C7-C8 -108°; C6-C7-C8-O9 -110°; C7-C8-C10-C11 -173°; C10-C11-O12-H26 -171°, 0.005
4: C1-O2-C3-C4 -179°; C5-C6-C7-C8 -111°; C6-C7-C8-O9 -114°; C7-C8-C10-C11 -173°; C10-C11-O12-H26 -170°, 0.005